Electron affinities of radicals (calculated, isolated molecules, 298.15 K, ±0.5 kcal/mol)

| radical | anion | electron affinity (kcal/mol) |
| --- | --- | --- |
| CSC1CCCC(C=O)[N]1 | CSC1CCCC(C=O)[N-]1 | 40.4 |
| [CH2]C(=O)C1CCCC(SC)N1 | [CH2-]C(=O)C1CCCC(SC)N1 | 50.5 |
| CSC1CCCC(C[O])N1 | CSC1CCCC(C[O-])N1 | 51.1 |